# Geometry, computed (gas phase, Å, at the energy minimum)

31
C10H20O
C -1.9269 -0.8616 1.1164
H 0.1696 -0.9620 1.5751
H -1.5313 0.7037 2.5229
C 1.3918 -0.2836 -0.9054
C 1.6864 0.7102 -2.0316
H -1.9045 2.5662 0.9638
H 1.4389 -2.4626 -0.7230
H 2.4796 -1.8109 -1.9809
H 2.4388 0.8908 0.6072
C 1.5128 -1.6929 -1.4898
H -2.4124 1.4336 -0.2818
C -0.4738 -1.0688 0.6963
H 1.7402 1.7351 -1.6680
H -0.0449 2.1004 -0.6021
O -3.5174 0.7901 1.9495
C -0.2968 1.3583 0.1541
C -2.1523 0.5487 1.6302
H -0.3503 -2.0892 0.3359
H 0.3547 1.5466 1.0128
H 2.3089 -0.8279 0.9978
C -1.7490 1.5583 0.5784
H 0.9177 0.6621 -2.8055
H -2.5919 -1.0228 0.2636
H -3.7982 0.1260 2.5823
C 2.4493 -0.1143 0.1861
H 2.6455 0.4754 -2.4951
C -0.0462 -0.0583 -0.3727
H -0.7115 -0.2025 -1.2353
H 0.7342 -1.8752 -2.2331
H 3.4419 -0.2853 -0.2338
H -2.2029 -1.5880 1.8859
SMILES: CC(C)(C)[C@H]1CC[C@H](O)CC1

31
C10H20S
H -1.1848 -2.0687 -2.7780
H 2.1209 0.2999 1.7695
H -2.5055 0.1581 -1.0021
H 0.1439 -1.1805 1.8018
C -0.5734 -1.2859 -2.3273
C 1.0631 2.1225 1.4115
H 0.4308 -2.9374 -0.3533
H 0.1988 1.1848 -1.7946
H 3.3665 2.5631 1.7324
C -0.8292 -1.2268 -0.8195
H 1.1699 -0.6264 -0.3940
S 2.2899 3.2334 2.1617
C -2.2854 -0.8241 -0.5842
H 1.0826 3.0985 -0.5068
H -0.9270 0.2010 1.6481
C 1.1302 0.7139 1.9833
C 0.1677 -0.2424 -0.1571
H 0.1080 2.5757 1.6948
H 1.0274 0.7490 3.0680
H 0.4733 -1.5154 -2.5366
H -1.2212 -3.3523 -0.8151
H -2.9484 -1.5434 -1.0672
C -0.6142 -2.6355 -0.2605
H 2.1541 1.7132 -0.3806
H -0.8229 -0.3494 -2.8236
C 0.0903 1.1830 -0.7103
C 0.0584 -0.1843 1.3690
H -0.8941 1.6060 -0.4877
H -2.5335 -0.8093 0.4769
C 1.1625 2.0878 -0.1064
H -0.8986 -2.7080 0.7880
SMILES: CC(C)(C)[C@H]1CC[C@H](S)CC1

31
C9H19BO2
H 2.0957 1.9280 0.0796
H 1.6502 0.7724 1.3201
H 1.2710 -1.7047 0.6464
C 0.0254 1.3136 0.0264
H -2.7065 1.2112 1.9547
H -0.4885 -0.8122 -1.6742
H -3.0538 -1.3050 1.1566
O 4.4159 0.6839 -0.5236
O 4.1015 -1.5781 -0.0453
C 1.1452 -1.3551 -0.3861
H -2.3718 2.4359 0.7292
C -2.3387 0.3751 -0.0068
H 1.8976 0.1936 -1.6547
C -3.2096 -0.8668 0.1680
H -0.7535 -0.2223 1.2986
H 3.4413 -2.2659 0.0428
B 3.5596 -0.3671 -0.3830
C 1.5045 1.0311 0.2651
C -2.8608 1.4807 0.9075
H -0.2924 2.1269 0.6786
H -2.4326 0.7161 -1.0446
C -0.8521 0.0799 0.2458
H -4.2646 -0.6064 0.0839
H 5.3253 0.4243 -0.3623
C -0.3353 -1.0701 -0.6201
H -0.1124 1.6590 -1.0047
C 2.0176 -0.1205 -0.6086
H -0.9086 -1.9770 -0.4288
H 1.4595 -2.1736 -1.0408
H -3.9305 1.6246 0.7564
H -2.9987 -1.6317 -0.5762
SMILES: CC(C)[C@H]1CC[C@H](B(O)O)CC1

27
C9H17Br
H -0.9900 -1.0276 0.8651
H -1.2911 1.8437 1.4157
H -0.7298 0.5660 2.4942
C -0.2166 -2.0614 -0.8477
H 1.7129 -0.1806 2.4382
C -0.5265 0.8427 -1.1020
H -0.5900 -3.0346 -0.5319
H 0.7553 -2.2254 -1.3264
H 2.8205 0.5176 1.2543
Br -2.9883 -1.4596 -1.2593
H -0.1697 2.2171 2.7199
H 1.0514 2.1584 0.5958
H 0.2425 -0.1649 -2.8376
C -0.4289 1.4721 1.9673
C -0.0346 -1.1303 0.3464
C 0.4612 0.2458 -0.0996
H -1.4948 0.9959 -0.6213
H -1.4317 0.3481 -3.0122
C -0.7122 -0.0695 -2.3088
C 1.9566 0.7279 1.8860
H -0.1734 1.8213 -1.4341
C -1.1284 -1.4749 -1.9112
C 0.7680 1.2069 1.0587
H 1.4091 0.0923 -0.6339
H 0.6658 -1.5850 1.0480
H -1.1845 -2.1259 -2.7788
H 2.2475 1.4839 2.6152
SMILES: CC(C)[C@H]1CC[C@@H](Br)CC1

27
C9H17Br
H 2.4502 1.1063 -1.8769
H -1.2803 1.3927 -1.9255
H -0.6949 -1.4812 -1.0496
H 1.7217 -0.7852 -0.4397
H -2.0313 0.1254 2.2522
C 0.7107 -0.1944 2.6650
C -0.0992 0.0990 0.2780
H 0.4497 0.8450 2.8766
H 1.0992 2.0811 -1.3153
C -0.1787 -0.7505 1.5557
C 0.5236 0.4719 -2.5892
C -0.9112 0.3819 -2.1160
Br 0.6212 1.5608 -4.2141
H 1.7679 -0.2320 2.4109
H -0.4540 1.1079 0.5311
H -2.0337 -0.4825 -0.5131
H -1.6291 -1.4089 3.0194
H 0.1771 -1.7565 1.3028
C 1.3336 0.2211 -0.2443
H -2.2635 -1.3915 1.3809
C -1.6098 -0.8666 2.0744
H 0.8867 -0.5054 -2.9043
H 1.9821 0.6683 0.5076
C 1.4216 1.0572 -1.5208
H 0.5729 -0.7640 3.5841
C -0.9938 -0.4487 -0.8355
H -1.5387 -0.0512 -2.8943
SMILES: CC(C)[C@H]1CC[C@H](Br)CC1

32
C11H20O
H 2.2762 -1.0781 -0.0664
H 0.5383 2.2854 -0.9970
H -1.5536 -1.9153 -0.4086
C -2.8960 -0.7079 -1.5559
H 0.4035 -0.7309 -1.4574
C 1.8300 1.0789 0.2120
C -1.0053 0.1227 -0.0771
H 0.4031 1.8983 1.5795
C 4.0841 -0.0982 0.6583
H -2.5186 -1.3935 1.8068
H -2.2935 -0.7527 -2.4603
O 3.8951 0.0840 -0.7489
C 1.0186 1.3048 -1.0632
H -0.8382 -0.1420 2.0665
H 2.4790 1.9448 0.3685
C 0.8907 0.9343 1.4092
H 1.4645 0.7072 2.3105
H 0.2674 -1.1195 1.1262
H -1.5263 1.0840 0.0402
H -3.8141 -1.7920 0.6882
H -3.4979 -0.1080 1.0985
H -0.6179 0.4945 -2.1755
H 1.6917 1.3365 -1.9213
C -2.0758 -0.9581 -0.2928
H 4.4151 0.7868 1.1886
H -3.3699 0.2756 -1.5129
C 2.7429 -0.1095 0.0792
C -3.0237 -1.0717 0.8988
C -0.0595 0.2449 -1.2740
H 4.5643 -1.0276 0.9365
H -3.6863 -1.4526 -1.6492
C -0.1878 -0.1253 1.1928
SMILES: CC(C)[C@H]1CC[C@@H]([C@@H]2CO2)CC1